Tautomeric equilibria (computed, isolated molecules, 298.15 K, ±0.7 kcal/mol):

{"tautomer_a": "COC1C=CN=CC1=O", "tautomer_b": "COc1ccncc1O", "delta_h_a_to_b_kcal_per_mol": -30.5, "delta_g_a_to_b_kcal_per_mol": -29.7, "b_at_equilibrium": ">99"}
{"tautomer_a": "Cc1ccc(CC(=C(O)O)C(C)(C)C)cc1", "tautomer_b": "Cc1ccc(CC(C(=O)O)C(C)(C)C)cc1", "delta_h_a_to_b_kcal_per_mol": -28.1, "delta_g_a_to_b_kcal_per_mol": -28.4, "b_at_equilibrium": ">99"}
{"tautomer_a": "CP(C)CNC(O)C(=N)c1ccc(Cl)cc1", "tautomer_b": "CP(C)CNC(=O)C(N)c1ccc(Cl)cc1", "delta_h_a_to_b_kcal_per_mol": -25.0, "delta_g_a_to_b_kcal_per_mol": -24.3, "b_at_equilibrium": ">99"}
{"tautomer_a": "CP(C)CN=C(O)C(N)c1ccc(Cl)cc1", "tautomer_b": "CP(C)CNC(=O)C(N)c1ccc(Cl)cc1", "delta_h_a_to_b_kcal_per_mol": -15.8, "delta_g_a_to_b_kcal_per_mol": -15.5, "b_at_equilibrium": ">99"}
{"tautomer_a": "CP(C)CNC(O)=C(N)c1ccc(Cl)cc1", "tautomer_b": "CP(C)CNC(=O)C(N)c1ccc(Cl)cc1", "delta_h_a_to_b_kcal_per_mol": -24.4, "delta_g_a_to_b_kcal_per_mol": -23.6, "b_at_equilibrium": ">99"}
{"tautomer_a": "CC(O)=NCC(N)CC(C)C", "tautomer_b": "CC(=O)NCC(N)CC(C)C", "delta_h_a_to_b_kcal_per_mol": -12.2, "delta_g_a_to_b_kcal_per_mol": -13.4, "b_at_equilibrium": ">99"}
{"tautomer_a": "C=C(O)NCC(N)CC(C)C", "tautomer_b": "CC(=O)NCC(N)CC(C)C", "delta_h_a_to_b_kcal_per_mol": -27.1, "delta_g_a_to_b_kcal_per_mol": -28.7, "b_at_equilibrium": ">99"}